Tautomeric equilibria (calculated, isolated molecules, 298.15 K, ±1.4 to 4 kJ/mol)

| tautomer A | tautomer B | ΔH (A to B) (kJ/mol) | ΔG (A to B) (kJ/mol) |
| --- | --- | --- | --- |
| CC(=O)OCCCCCS | C=C(O)OCCCCCS | 111 | 109 |
| C#CCSCC=O | C#CCSC=CO | 21 | 21 |
| COC(=O)C1CCC(SC)C1 | COC(O)=C1CCC(SC)C1 | 114 | 107 |
| CN(c1ccc2n[nH]nc2c1)C1(C(Cl)OC(=O)O)CCNS1 | CN(c1ccc2[nH]nnc2c1)C1(C(Cl)OC(=O)O)CCNS1 | 9 | 9 |
| CN(c1ccc2n[nH]nc2c1)C1(C(Cl)OC(=O)O)CCNS1 | CN(c1ccc2nn[nH]c2c1)C1(C(Cl)OC(=O)O)CCNS1 | 2 | 3 |
| Nc1ccc(C2=CC3CCC2C3)cc1 | Nc1ccc(C2=C3CCC(C3)C2)cc1 | 182 | 182 |
| Nc1ccc(C2=CC3CCC2C3)cc1 | N=C1C=CC(=C2CC3CCC2C3)C=C1 | 53 | 55 |
| O=C(CCl)C(O)c1ccccc1 | OC(CCl)=C(O)c1ccccc1 | 17 | 18 |
| O=C(CCl)C(O)c1ccccc1 | O=C(c1ccccc1)C(O)CCl | -15 | -13 |
| O=C(CCl)C(O)c1ccccc1 | OC(=CCl)C(O)c1ccccc1 | 34 | 35 |
| S=CCc1ccco1 | SC=Cc1ccco1 | -22 | -21 |
| ON=Cc1cocc1CF | O=NCc1cocc1CF | 77 | 75 |